A relaxed molecule: computed positions (Å); atoms in the order of the SMILES, hydrogens last

| atom | x (Å) | y (Å) | z (Å) |
| --- | --- | --- | --- |
| C1 | 2.588 | -0.739 | -1.626 |
| C2 | 1.886 | 0.332 | -0.854 |
| O3 | 2.215 | 0.771 | 0.213 |
| O4 | 0.778 | 0.749 | -1.530 |
| C5 | -0.029 | 1.723 | -0.883 |
| C6 | -1.367 | 1.105 | -0.501 |
| C7 | -1.169 | -0.036 | 0.458 |
| C8 | -1.047 | 0.202 | 1.826 |
| C9 | -0.811 | -0.840 | 2.711 |
| C10 | -0.693 | -2.143 | 2.225 |
| C11 | -0.451 | -3.227 | 3.132 |
| N12 | -0.256 | -4.104 | 3.863 |
| C13 | -0.815 | -2.395 | 0.857 |
| C14 | -1.050 | -1.343 | -0.015 |
| C15 | -0.190 | 2.870 | -1.862 |
| F16 | 0.989 | 3.390 | -2.197 |
| F17 | -0.802 | 2.494 | -2.985 |
| F18 | -0.923 | 3.843 | -1.307 |
| H19 | 2.755 | -0.410 | -2.649 |
| H20 | 3.526 | -0.977 | -1.141 |
| H21 | 1.953 | -1.622 | -1.659 |
| H22 | 0.495 | 2.108 | -0.009 |
| H23 | -1.864 | 0.757 | -1.407 |
| H24 | -1.990 | 1.877 | -0.050 |
| H25 | -1.135 | 1.212 | 2.205 |
| H26 | -0.718 | -0.653 | 3.770 |
| H27 | -0.727 | -3.407 | 0.491 |
| H28 | -1.147 | -1.536 | -1.075 |

Bonds of each atom but hydrogen, with their lengths:
C1: C2 1.495, H19 1.088, H20 1.082, H21 1.088
C2: C1 1.495, O3 1.200, O4 1.363
O3: C2 1.200
O4: C2 1.363, C5 1.421
C5: O4 1.421, C6 1.523, C15 1.517, H22 1.089
C6: C5 1.523, C7 1.504, H23 1.090, H24 1.090
C7: C6 1.504, C8 1.394, C14 1.395
C8: C7 1.394, C9 1.387, H25 1.082
C9: C8 1.387, C10 1.396, H26 1.079
C10: C9 1.396, C11 1.434, C13 1.396
C11: C10 1.434, N12 1.158
N12: C11 1.158
C13: C10 1.396, C14 1.386, H27 1.080
C14: C7 1.395, C13 1.386, H28 1.082
C15: C5 1.517, F16 1.331, F17 1.333, F18 1.339
F16: C15 1.331
F17: C15 1.333
F18: C15 1.339

Double bond: C2=O3
Triple bond: C11#N12
Aromatic bonds: C7:C8, C7:C14, C8:C9, C9:C10, C10:C13, C13:C14

SMILES: CC(=O)O[C@H](Cc1ccc(C#N)cc1)C(F)(F)F